Enthalpies of isomers (computed, isolated molecules, 298.15 K)

C10H13F (±0.009 eV):

| isomer | relative enthalpy (eV) |
| --- | --- |
| C#C[C@H]1CCC[C@H]2[C@@H]1C[C@@H]2F | 0.000 |
| C#C[C@H]1CCC[C@H]2[C@@H]1C[C@H]2F | 0.036 |
| C#C[C@H]1CCC[C@@H]2[C@H]1C[C@H]2F | 0.075 |
| C#C[C@H]1CCC[C@H]2[C@H]1C[C@@H]2F | 0.191 |

C5H10F3NS (±0.02 eV):

| isomer | relative enthalpy (eV) |
| --- | --- |
| CSC[C@H](N)CC(F)(F)F | 0.000 |
| CS[C@H](CN)CC(F)(F)F | 0.088 |
| CN(C)CSCC(F)(F)F | 0.567 |

C12H11F3OS (±0.012 eV):

| isomer | relative enthalpy (eV) |
| --- | --- |
| C=CO[C@H](S)/C=C/c1ccc(C(F)(F)F)cc1 | 0.000 |
| C=CO[C@H](S)/C=C\c1ccc(C(F)(F)F)cc1 | 0.075 |

C4H7BF3NO4 (±0.02 eV):

| isomer | relative enthalpy (eV) |
| --- | --- |
| O=C(CB(O)O)NCOC(F)(F)F | 0.000 |
| O=CN(COC(F)(F)F)CB(O)O | 0.624 |
| N=C(CB(O)O)OCOC(F)(F)F | 0.849 |

C18H28N2O2S (±0.014 eV):

| isomer | relative enthalpy (eV) |
| --- | --- |
| CC(C)(C)[C@H](Oc1ccccn1)O[C@@H]1CS[C@H]2NCCC[C@@H]2C1 | 0.000 |
| CC(C)(C)[C@H](Oc1ccccn1)O[C@H]1CS[C@H]2NCCC[C@@H]2C1 | 0.076 |
| CC(C)(C)[C@H](Oc1ccccn1)O[C@H]1CS[C@H]2NCCC[C@H]2C1 | 0.231 |
| CC(C)(C)[C@H](Oc1ccccn1)O[C@H]1CS[C@@H]2NCCC[C@@H]2C1 | 0.321 |

C5H13OPS2 (±0.018 eV):

| isomer | relative enthalpy (eV) |
| --- | --- |
| CP(C)CSSCCO | 0.000 |
| CP(C)CSC[S@](C)=O | 0.826 |

C22H35NS (±0.04 eV):

| isomer | relative enthalpy (eV) |
| --- | --- |
| CN[C@H]1C[C@H](C#C[C@@H]2CC[C@H]3CCCC[C@@H]3C2)[C@H]2CCCCS[C@@H]21 | 0.000 |
| C#C[C@]12CCCC[C@]1(SC1CCCCCC1)CC[C@H]1CCCN[C@@H]12 | 0.344 |

C7H11NO2 (±0.009 eV):

| isomer | relative enthalpy (eV) |
| --- | --- |
| CC(=O)N/C=C(/C)[C@H]1CO1 | 0.000 |
| CC(=O)N/C=C(\C)[C@H]1CO1 | 0.136 |